## Electron affinities of radicals (computed, gas phase, 298.15 K, ±0.6 kcal/mol)

radical: anion; electron affinity (kcal/mol)
COC(=O)[CH]C(=S)OCc1ccncc1: COC(=O)[CH-]C(=S)OCc1ccncc1; 73.3
O=C([N]c1ncno1)c1cncnc1: O=C([N-]c1ncno1)c1cncnc1; 93.4
C=CC1=Nc2ccc(C(=O)OC)cc2[N]1: C=Cc1nc2ccc(C(=O)OC)cc2[n-]1; 79.4
[O]c1cc(-c2ccc(C(F)(F)F)cc2)ccn1: [O-]c1cc(-c2ccc(C(F)(F)F)cc2)ccn1; 71.0
N#C[CH]c1cccc(CCl)c1: N#C[CH-]c1cccc(CCl)c1; 50.2